Reaction enthalpies from bond strengths, computed (isolated molecules, 298.15 K, bond dissociation enthalpies in kJ/mol, ±1.9 kJ/mol):

CN(CN)[N+](=O)[O-] + hydrogen fluoride (F) -> NF + CN(C)[N+](=O)[O-]: ΔH 231.0 kJ/mol
  broken: N-C in CN(CN)[N+](=O)[O-] 342.0, F-H in hydrogen fluoride (F) 570.3
  formed: N-F in NF 291.8, C-H in CN(C)[N+](=O)[O-] 389.5